Vibrations, computed (gas phase, harmonic)

CCOC(=O)[C@]1(Cl)C[C@H](C)S[C@H]1C=O, C9H13ClO3S

Harmonic vibrations (cm^-1): 27, 52, 55, 76, 84, 93, 132, 178, 203, 214, 250, 258, 272, 294, 306, 341, 368, 378, 406, 429, 467, 591, 629, 651, 748, 775, 816, 823, 886, 906, 937, 959, 1010, 1019, 1053, 1080, 1095, 1126, 1146, 1152, 1168, 1188, 1210, 1226, 1294, 1298, 1303, 1306, 1338, 1386, 1406, 1410, 1418, 1438, 1477, 1496, 1497, 1506, 1508, 1527, 1769, 1796, 3003, 3037, 3052, 3055, 3071, 3072, 3080, 3114, 3117, 3122, 3128, 3138, 3146
Zero-point energy: 133.5 kcal/mol
Entropy at 298.15 K (vibrations below 60 cm^-1 counted as 60): 527.6 J/(mol K)
Rotational constants (GHz): 0.868, 0.393, 0.335

CCOC(=O)[C@]1(Cl)C[C@H](C)S[C@@H]1C=O, C9H13ClO3S

Harmonic vibrations (cm^-1): 50, 60, 71, 93, 123, 132, 143, 174, 193, 223, 237, 243, 264, 307, 314, 336, 352, 402, 443, 473, 505, 593, 642, 718, 726, 754, 809, 841, 869, 886, 932, 953, 963, 1017, 1027, 1046, 1086, 1120, 1129, 1142, 1178, 1198, 1207, 1230, 1288, 1292, 1314, 1338, 1344, 1384, 1407, 1414, 1418, 1430, 1481, 1494, 1498, 1502, 1505, 1512, 1768, 1804, 2962, 3036, 3052, 3065, 3077, 3088, 3105, 3114, 3126, 3129, 3132, 3138, 3157
Zero-point energy: 133.8 kcal/mol
Entropy at 298.15 K (vibrations below 60 cm^-1 counted as 60): 516.5 J/(mol K)
Rotational constants (GHz): 0.915, 0.414, 0.365

CC(=O)n1nc([C@](N)(CS)c2nnn[nH]2)c2c1NCC2, C10H14N8OS

Harmonic vibrations (cm^-1): 12, 44, 64, 71, 78, 87, 114, 123, 140, 158, 181, 204, 220, 231, 244, 258, 299, 306, 342, 358, 382, 419, 458, 508, 554, 579, 591, 628, 636, 659, 667, 682, 715, 746, 750, 767, 780, 790, 849, 874, 882, 925, 952, 977, 996, 1002, 1029, 1051, 1064, 1065, 1079, 1086, 1118, 1134, 1152, 1182, 1198, 1204, 1245, 1251, 1254, 1288, 1306, 1318, 1332, 1354, 1370, 1390, 1421, 1435, 1453, 1464, 1472, 1478, 1498, 1510, 1524, 1580, 1588, 1628, 1637, 1783, 2706, 3034, 3048, 3068, 3079, 3126, 3137, 3143, 3143, 3183, 3487, 3584, 3606, 3658
Zero-point energy: 164.8 kcal/mol
Entropy at 298.15 K (vibrations below 60 cm^-1 counted as 60): 589.1 J/(mol K)
Rotational constants (GHz): 0.490, 0.219, 0.186

CO[C@H]1[C@H](N)N[C@@H](Cl)[C@@]1(NS(=O)(=O)c1n[nH]c(C)n1)C(N)=O, C9H16ClN7O4S

Harmonic vibrations (cm^-1): 30, 34, 43, 54, 67, 84, 100, 118, 134, 140, 147, 171, 180, 195, 211, 226, 260, 272, 281, 297, 309, 321, 336, 359, 364, 391, 397, 405, 444, 460, 527, 533, 551, 572, 573, 592, 637, 665, 669, 693, 707, 714, 741, 750, 804, 861, 879, 909, 956, 973, 999, 1004, 1009, 1051, 1064, 1066, 1074, 1102, 1125, 1130, 1149, 1165, 1168, 1191, 1201, 1223, 1235, 1262, 1284, 1290, 1323, 1334, 1350, 1353, 1373, 1384, 1416, 1422, 1435, 1440, 1449, 1456, 1471, 1484, 1489, 1508, 1515, 1519, 1597, 1622, 1673, 1755, 3005, 3059, 3074, 3084, 3095, 3102, 3132, 3145, 3160, 3484, 3490, 3514, 3534, 3587, 3660, 3703
Zero-point energy: 184.6 kcal/mol
Entropy at 298.15 K (vibrations below 60 cm^-1 counted as 60): 646.0 J/(mol K)
Rotational constants (GHz): 0.406, 0.194, 0.185

C[C@](CNC(=O)Nc1nnno1)(C[N+](=O)[O-])[C@H]1COCSC1, C10H16N6O5S

Harmonic vibrations (cm^-1): 14, 31, 43, 51, 59, 72, 101, 108, 120, 132, 148, 188, 213, 224, 239, 251, 268, 290, 300, 312, 360, 392, 399, 412, 425, 438, 493, 495, 537, 541, 568, 609, 656, 662, 673, 723, 729, 762, 769, 780, 794, 825, 832, 847, 889, 914, 928, 948, 956, 969, 974, 986, 1012, 1038, 1057, 1093, 1116, 1130, 1137, 1156, 1170, 1198, 1213, 1240, 1261, 1277, 1285, 1292, 1316, 1323, 1333, 1343, 1356, 1363, 1382, 1403, 1412, 1428, 1430, 1457, 1473, 1478, 1485, 1497, 1503, 1508, 1515, 1534, 1583, 1613, 1641, 1788, 2988, 3001, 3035, 3046, 3049, 3073, 3094, 3114, 3126, 3127, 3135, 3137, 3150, 3176, 3504, 3633
Zero-point energy: 185.4 kcal/mol
Entropy at 298.15 K (vibrations below 60 cm^-1 counted as 60): 627.4 J/(mol K)
Rotational constants (GHz): 0.313, 0.184, 0.145